Computed geometry (isolated molecules, Å, at the energy minimum)

**CC[C@@H]1C[C@H]1CN, C6H13N**

20
CC[C@@H]1C[C@H]1CN C6H13N
H 0.47 -2.35 1.29
C -0.19 0.97 -0.35
C 0.98 1.00 -1.29
C -1.59 0.91 -0.91
H -1.95 1.91 -1.12
H 2.46 -1.17 0.30
H -3.42 0.23 -0.29
C 0.85 -1.43 1.72
H -0.10 1.53 0.57
H 1.99 0.30 1.12
H -1.55 0.37 -1.87
H 1.84 1.60 -1.00
H 0.78 0.97 -2.35
H 0.28 -1.07 -1.03
H 0.00 -0.87 2.11
H -2.17 -0.65 0.27
H 1.50 -1.70 2.55
N -2.48 0.30 0.07
C 0.70 -0.23 -0.48
C 1.59 -0.61 0.67

Rotational constants (GHz): 3.536, 1.859, 1.317

**CC[C@@H]1C[C@@H]1Cl, C5H9Cl**

15
CC[C@@H]1C[C@@H]1Cl C5H9Cl
C 0.19 1.89 -0.02
H 1.43 1.10 -1.70
H 0.91 2.65 0.22
H 1.51 0.23 0.60
Cl -0.80 0.54 -2.28
C -0.23 -1.95 0.37
H -1.51 -0.22 0.29
C 0.51 0.44 0.23
C -0.55 -0.50 0.72
H -0.19 -2.08 -0.71
C 0.49 0.98 -1.17
H 0.73 -2.25 0.78
H -0.64 -0.39 1.80
H -0.85 2.18 0.10
H -0.99 -2.63 0.76

Rotational constants (GHz): 3.834, 2.244, 1.610

**CC[C@@H]1C[C@H]1F, C5H9F**

15
CC[C@@H]1C[C@H]1F C5H9F
C 0.31 0.53 -0.28
F -0.13 2.59 -1.51
H -0.41 2.18 1.05
C -0.74 1.32 0.48
H 0.71 -1.32 -1.27
C -0.63 1.42 -1.00
H -1.58 0.79 0.89
H 0.17 -1.35 1.75
C 0.71 -1.68 0.85
C 0.18 -0.97 -0.38
H 0.60 -2.76 0.77
H 1.32 0.91 -0.19
H -0.88 -1.22 -0.53
H -1.39 1.00 -1.64
H 1.77 -1.45 1.00

Rotational constants (GHz): 9.686, 1.838, 1.716

**CC[C@@H]1C[C@@H]1OC(C)=O, C7H12O2**

21
CC[C@@H]1C[C@@H]1OC(C)=O C7H12O2
H 2.75 -1.46 1.17
C 1.23 -0.71 -0.25
O -0.43 -0.39 -2.27
H 0.74 2.53 -2.40
H 0.34 -2.22 1.06
C 0.06 0.60 -1.79
H -0.26 0.77 1.48
C -1.91 -0.55 1.05
H -2.66 0.09 1.51
C 0.53 -1.15 1.00
H 1.44 -1.44 -1.02
H -0.73 2.53 -1.43
O 0.94 0.57 -0.77
C -0.20 2.01 -2.23
H -1.93 -0.39 -0.03
H -0.53 -0.45 2.70
H -2.21 -1.59 1.23
C 1.98 -0.72 1.03
H 2.18 0.25 1.47
C -0.53 -0.28 1.63
H -0.80 2.00 -3.13

Rotational constants (GHz): 2.247, 1.244, 0.995

**CC[C@@H]1C[C@H]1P(C)C, C7H15P**

23
CC[C@@H]1C[C@H]1P(C)C C7H15P
H -2.83 -0.16 -2.08
H -1.74 -1.56 -2.11
H 0.68 0.99 3.10
C -1.85 -0.52 -2.41
H -0.67 -0.99 0.26
P -0.54 0.54 -1.70
H 0.81 -1.51 -1.87
C 0.65 0.29 2.27
C 0.93 -0.46 -2.16
C -0.68 0.07 0.04
H 2.02 -0.91 1.11
C 2.05 -0.19 1.93
C -0.03 0.94 1.09
H 0.04 -0.56 2.60
H -1.82 -0.46 -3.50
H -2.01 1.79 0.53
H -2.08 0.42 1.73
H 1.09 -0.41 -3.24
H 0.46 1.83 0.71
H 2.54 -0.65 2.78
H 1.82 -0.06 -1.67
H 2.67 0.65 1.60
C -1.52 0.93 0.96

Rotational constants (GHz): 2.726, 1.018, 0.820

**CC[C@@H]1C[C@H]1S(C)(=O)=O, C6H12O2S**

21
CC[C@@H]1C[C@H]1S(C)(=O)=O C6H12O2S
S 1.82 0.43 -0.11
C 2.35 2.11 0.04
H 0.04 -1.45 0.96
C -1.65 -1.94 -1.28
H -0.39 1.04 -0.80
O 2.14 -0.00 -1.44
C -1.90 -1.11 -0.02
H 0.14 0.63 2.24
H -2.50 -0.23 -0.27
C -0.54 0.60 1.40
H 1.92 2.70 -0.77
H 3.43 2.09 -0.04
H -1.09 -2.84 -1.04
H -2.48 -1.69 0.70
H -1.43 1.21 1.49
C -0.62 -0.67 0.62
H -2.59 -2.23 -1.75
H -1.07 -1.37 -2.00
O 2.32 -0.29 1.02
C 0.08 0.53 0.03
H 2.04 2.49 1.01

Rotational constants (GHz): 2.518, 0.922, 0.810